Calculated dissociation curves (gas phase, molecules kept rigid in the shapes that they have in contact, zero with the same shapes far apart, from a machine-learned potential, ±0.4 kJ/mol)

CCS(=O)(=O)O and uracil (O=c1cc[nH]c(=O)[nH]1), H···O:

distance (Å)	energy (kJ/mol)
1.19	-25.0
1.39	-85.4
1.59	-97.9
1.79	-91.4
1.99	-78.7
2.29	-59.1
2.59	-43.3
3.09	-26.1
3.59	-16.4
4.59	-7.5
5.59	-3.9
7.59	-1.5

CC[C@@H](O)Br and thiophene (c1ccsc1), Br···C:

distance (Å)	energy (kJ/mol)
3.35	-15.0
3.55	-23.9
3.75	-26.0
3.95	-24.8
4.15	-22.0
4.45	-17.3
4.75	-13.1
5.25	-8.0
5.75	-5.0
6.75	-2.0
7.75	-1.0
9.75	-0.3

C=C=CCCC and c1cnc[nH]1, C···N:

distance (Å)	energy (kJ/mol)
2.96	-13.4
3.16	-20.4
3.36	-22.0
3.56	-21.0
3.76	-18.8
4.06	-15.1
4.36	-11.7
4.86	-7.5
5.36	-4.7
6.36	-1.8
7.36	-0.8
9.36	-0.2